Bonds broken and formed (computed, isolated molecules, 298.15 K, bond dissociation enthalpies in kJ/mol, ±2 kJ/mol):

CSCOCC(=O)O + [H][H] (hydrogen) → O=C(O)CO + CSC (dimethyl sulfide): ΔH -73.7 kJ/mol
  broken: O-C in CSCOCC(=O)O 338.4, H-H in [H][H] (hydrogen) 435.4
  formed: O-H in O=C(O)CO 456.4, C-H in CSC (dimethyl sulfide) 391.1

CSCOCC(C)C + OO (hydrogen peroxide) → CC(C)O (2-propanol) + CSCOCO: ΔH -239.4 kJ/mol
  broken: C-C in CSCOCC(C)C 361.5, O-O in OO (hydrogen peroxide) 209.5
  formed: C-O in CC(C)O (2-propanol) 398.9, C-O in CSCOCO 411.5

CSCOCC(F)(F)F + Cl (hydrogen chloride) → FC(F)(F)CCl + CSCO: ΔH 1.6 kJ/mol
  broken: C-O in CSCOCC(F)(F)F 353.5, Cl-H in Cl (hydrogen chloride) 431.1
  formed: C-Cl in FC(F)(F)CCl 345.5, O-H in CSCO 437.5

CSCOCCO + Br (hydrogen bromide) → CSCOCCBr + O (water): ΔH -25.6 kJ/mol
  broken: C-O in CSCOCCO 402.5, Br-H in Br (hydrogen bromide) 364.7
  formed: C-Br in CSCOCCBr 296.4, O-H in O (water) 496.4

CSCOCF + O (water) → OCF + CSCO: ΔH 15.7 kJ/mol
  broken: C-O in CSCOCF 388.3, O-H in O (water) 496.4
  formed: C-O in OCF 431.5, O-H in CSCO 437.5

CSCOCNC(C)=O + ClCl (chlorine) → Cl (hydrogen chloride) + CSC(Cl)OCNC(C)=O: ΔH -122.9 kJ/mol
  broken: H-C in CSCOCNC(C)=O 390.6, Cl-Cl in ClCl (chlorine) 242.0
  formed: H-Cl in Cl (hydrogen chloride) 431.1, C-Cl in CSC(Cl)OCNC(C)=O 324.4